**Calculated conformers (isolated molecules, atoms numbered as in the SMILES, hydrogens last, ±0.1 kcal/mol)**

O=C(N[C@@H]1CCC[C@@H]2SCO[C@@H]21)[C@H]1CC[C@H]2CNC[C@@H]2OC1:

conformer: shape, energy above the lowest (kcal/mol)
1: O1-C2-N3-C4 3°; C2-N3-C4-C5 -138°; O1-C2-C13-C14 -50°, 0.00
2: O1-C2-N3-C4 -4°; C2-N3-C4-C5 -101°; O1-C2-C13-C14 -54°, 0.49
3: O1-C2-N3-C4 7°; C2-N3-C4-C5 -158°; O1-C2-C13-C14 148°, 1.28
4: O1-C2-N3-C4 9°; C2-N3-C4-C5 -74°; O1-C2-C13-C14 144°, 2.75
5: O1-C2-N3-C4 0°; C2-N3-C4-C5 -115°; O1-C2-C13-C14 161°, 3.08

O=C(N[C@@H]1CCC[C@@H]2SCO[C@H]21)[C@@H]1CC[C@@H]2CNC[C@@H]2OC1:

1: O1-C2-N3-C4 -9°; C2-N3-C4-C5 68°; O1-C2-C13-C14 -101°; N3 on C4 equatorial; S9 on C8 equatorial; O11 on C12 equatorial; hydrogen bond N3-H···O21 2.06 Å, 0.00
2: O1-C2-N3-C4 8°; C2-N3-C4-C5 -74°; O1-C2-C13-C14 64°; N3 on C4 equatorial; S9 on C8 equatorial; O11 on C12 equatorial, 1.33
3: O1-C2-N3-C4 15°; C2-N3-C4-C5 -82°; O1-C2-C13-C14 21°; N3 on C4 equatorial; S9 on C8 equatorial; O11 on C12 equatorial, 2.38
4: O1-C2-N3-C4 -6°; C2-N3-C4-C5 65°; O1-C2-C13-C14 25°; N3 on C4 equatorial; S9 on C8 equatorial; O11 on C12 equatorial, 3.31
5: O1-C2-N3-C4 -175°; C2-N3-C4-C5 -158°; O1-C2-C13-C14 52°; N3 on C4 equatorial; S9 on C8 equatorial; O11 on C12 equatorial, 3.93

O=C(N[C@@H]1CCC[C@@H]2SCO[C@H]21)[C@H]1CC[C@@H]2CNC[C@@H]2OC1:

1: O1-C2-N3-C4 9°; C2-N3-C4-C5 -76°; O1-C2-C13-C14 -67°; N3 on C4 equatorial; S9 on C8 equatorial; O11 on C12 equatorial, 0.00
2: O1-C2-N3-C4 9°; C2-N3-C4-C5 -77°; O1-C2-C13-C14 163°; N3 on C4 equatorial; S9 on C8 equatorial; O11 on C12 equatorial, 1.28
3: O1-C2-N3-C4 7°; C2-N3-C4-C5 -74°; O1-C2-C13-C14 -23°; N3 on C4 equatorial; S9 on C8 equatorial; O11 on C12 equatorial, 2.47
4: O1-C2-N3-C4 -10°; C2-N3-C4-C5 69°; O1-C2-C13-C14 -23°; N3 on C4 equatorial; S9 on C8 equatorial; O11 on C12 equatorial, 3.31
5: O1-C2-N3-C4 17°; C2-N3-C4-C5 -138°; O1-C2-C13-C14 -88°; N3 on C4 equatorial; S9 on C8 equatorial; O11 on C12 equatorial, 3.38

FC(F)(F)O/C=C/c1ccnc2ccccc12:

1: F1-C2-O5-C6 -180°; C2-O5-C6-C7 -170°; C6-C7-C8-C9 38°, 0.00
2: F1-C2-O5-C6 59°; C2-O5-C6-C7 -165°; C6-C7-C8-C9 39°, 0.01
3: F1-C2-O5-C6 62°; C2-O5-C6-C7 -3°; C6-C7-C8-C9 -41°, 1.14
4: F1-C2-O5-C6 -180°; C2-O5-C6-C7 163°; C6-C7-C8-C9 137°, 1.34

FC(F)(F)O/C=C\c1ccnc2ccccc12:

1: F1-C2-O5-C6 60°; C2-O5-C6-C7 -169°; C6-C7-C8-C9 -33°, 0.00
2: F1-C2-O5-C6 179°; C2-O5-C6-C7 165°; C6-C7-C8-C9 33°, 0.01
3: F1-C2-O5-C6 -179°; C2-O5-C6-C7 -161°; C6-C7-C8-C9 -124°, 0.98
4: F1-C2-O5-C6 -179°; C2-O5-C6-C7 168°; C6-C7-C8-C9 123°, 0.99

O=C(Nc1ccccc1)Nc1ccccc1C(F)F:

1: O1-C2-N3-C4 5°; C2-N3-C4-C5 -175°; O1-C2-N10-C11 -167°; C2-N10-C11-C12 41°; C15-C16-C17-F18 -3°, 0.00
2: O1-C2-N3-C4 -3°; C2-N3-C4-C5 -166°; O1-C2-N10-C11 -4°; C2-N10-C11-C12 -26°; C15-C16-C17-F18 -3°, 0.12
3: O1-C2-N3-C4 -5°; C2-N3-C4-C5 12°; O1-C2-N10-C11 -159°; C2-N10-C11-C12 95°; C15-C16-C17-F18 39°, 0.57
4: O1-C2-N3-C4 168°; C2-N3-C4-C5 -44°; O1-C2-N10-C11 -3°; C2-N10-C11-C12 131°; C15-C16-C17-F18 15°, 0.64
5: O1-C2-N3-C4 2°; C2-N3-C4-C5 14°; O1-C2-N10-C11 1°; C2-N10-C11-C12 -130°; C15-C16-C17-F18 -134°, 1.58